# Vibrations (computed, gas phase, harmonic)

## CC[C@H](Cc1ccc([N+](=O)[O-])cc1)OC(C)=O, C12H15NO4

Harmonic vibrations (cm^-1): 21, 32, 40, 49, 60, 80, 88, 101, 144, 170, 200, 244, 249, 285, 305, 367, 392, 418, 421, 460, 480, 528, 541, 612, 640, 642, 675, 711, 763, 776, 828, 844, 857, 873, 883, 921, 951, 986, 992, 1002, 1036, 1039, 1061, 1073, 1096, 1116, 1132, 1134, 1158, 1198, 1229, 1242, 1284, 1311, 1325, 1332, 1343, 1354, 1387, 1398, 1412, 1418, 1421, 1450, 1480, 1487, 1488, 1493, 1507, 1517, 1536, 1585, 1651, 1655, 1791, 3037, 3043, 3053, 3066, 3071, 3086, 3111, 3118, 3130, 3141, 3182, 3183, 3186, 3234, 3235
Zero-point energy: 7.045 eV
Entropy at 298.15 K (vibrations below 60 cm^-1 counted as 60): 560.7 J/(mol K)
Rotational constants (GHz): 1.075, 0.192, 0.178

## CC[C@H](N)OC(C)=O, C5H11NO2

Harmonic vibrations (cm^-1): 42, 72, 95, 102, 198, 235, 265, 321, 351, 410, 484, 524, 614, 652, 791, 816, 879, 937, 958, 1030, 1041, 1057, 1072, 1103, 1212, 1256, 1290, 1343, 1353, 1389, 1413, 1418, 1450, 1480, 1488, 1492, 1505, 1518, 1672, 1787, 3037, 3046, 3066, 3099, 3111, 3120, 3138, 3140, 3180, 3521, 3613
Zero-point energy: 4.475 eV
Entropy at 298.15 K (vibrations below 60 cm^-1 counted as 60): 405.5 J/(mol K)
Rotational constants (GHz): 3.668, 1.216, 1.030

## CC[C@H](OC(C)=O)SC, C6H12O2S

Harmonic vibrations (cm^-1): 43, 61, 65, 88, 91, 165, 185, 192, 231, 256, 326, 382, 435, 508, 604, 632, 714, 748, 835, 913, 920, 978, 986, 993, 1048, 1064, 1071, 1116, 1170, 1267, 1273, 1327, 1344, 1366, 1386, 1412, 1423, 1472, 1481, 1488, 1489, 1496, 1506, 1516, 1795, 3045, 3048, 3052, 3065, 3087, 3104, 3120, 3134, 3142, 3144, 3153, 3180
Zero-point energy: 4.782 eV
Entropy at 298.15 K (vibrations below 60 cm^-1 counted as 60): 453.5 J/(mol K)
Rotational constants (GHz): 1.776, 0.978, 0.742

## CC[C@H](OC(C)=O)c1ccc(N)cc1, C11H15NO2

Harmonic vibrations (cm^-1): 29, 44, 51, 71, 87, 117, 145, 183, 214, 255, 278, 284, 332, 351, 390, 414, 447, 499, 544, 570, 610, 630, 647, 669, 736, 753, 828, 830, 842, 860, 918, 933, 954, 972, 999, 1033, 1055, 1058, 1071, 1090, 1110, 1143, 1170, 1198, 1245, 1274, 1282, 1307, 1325, 1334, 1355, 1384, 1402, 1412, 1420, 1477, 1481, 1488, 1498, 1507, 1516, 1561, 1636, 1657, 1675, 1795, 3039, 3047, 3064, 3076, 3093, 3116, 3125, 3140, 3168, 3171, 3179, 3186, 3189, 3567, 3670
Zero-point energy: 6.650 eV
Entropy at 298.15 K (vibrations below 60 cm^-1 counted as 60): 506.1 J/(mol K)
Rotational constants (GHz): 0.957, 0.454, 0.371

## CC[C@H](OC(C)=O)c1ccc(OC)cc1, C12H16O3

Harmonic vibrations (cm^-1): 25, 40, 56, 72, 80, 89, 121, 142, 182, 203, 244, 259, 268, 308, 334, 367, 420, 444, 475, 506, 558, 581, 608, 643, 671, 722, 751, 812, 824, 845, 854, 917, 934, 951, 977, 1003, 1030, 1054, 1057, 1070, 1084, 1107, 1126, 1171, 1183, 1195, 1214, 1246, 1270, 1279, 1293, 1328, 1334, 1340, 1384, 1402, 1411, 1420, 1460, 1480, 1482, 1488, 1498, 1506, 1506, 1516, 1518, 1557, 1632, 1666, 1794, 3022, 3040, 3048, 3064, 3078, 3090, 3094, 3116, 3126, 3143, 3160, 3180, 3181, 3183, 3206, 3221
Zero-point energy: 7.089 eV
Entropy at 298.15 K (vibrations below 60 cm^-1 counted as 60): 529.9 J/(mol K)
Rotational constants (GHz): 0.910, 0.346, 0.294

## CCC[C@H](OC(C)=O)B(O)O, C6H13BO4

Harmonic vibrations (cm^-1): 24, 39, 55, 82, 90, 122, 189, 206, 255, 259, 280, 310, 396, 422, 464, 502, 588, 610, 644, 689, 767, 782, 817, 851, 888, 944, 972, 1027, 1036, 1053, 1074, 1103, 1110, 1116, 1160, 1246, 1278, 1304, 1319, 1353, 1390, 1397, 1413, 1420, 1424, 1457, 1478, 1482, 1489, 1495, 1507, 1512, 1752, 3023, 3026, 3039, 3045, 3065, 3068, 3095, 3112, 3119, 3144, 3180, 3706, 3846
Zero-point energy: 5.462 eV
Entropy at 298.15 K (vibrations below 60 cm^-1 counted as 60): 473.7 J/(mol K)
Rotational constants (GHz): 1.080, 0.991, 0.576